Tautomeric equilibria (calculated, isolated molecules, 298.15 K, ±0.5 kcal/mol)

| tautomer A | tautomer B | ΔH (A to B) (kcal/mol) | ΔG (A to B) (kcal/mol) | B at equilibrium (%) |
| --- | --- | --- | --- | --- |
| CC(C)COC(O)=C(O)Br | CC(C)COC(=O)C(O)Br | -31.4 | -30.9 | >99 |
| CC(C)COC(O)C(=O)Br | CC(C)COC(=O)C(O)Br | -12.5 | -12.0 | >99 |
| CC(C)COC(O)=C(O)C#N | CC(C)COC(=O)C(O)C#N | -20.0 | -19.8 | >99 |
| CC(C)COC(O)C(=O)C#N | CC(C)COC(=O)C(O)C#N | -18.6 | -18.1 | >99 |
| CC(C)COC(O)=C(O)C(F)(F)F | CC(C)COC(=O)C(O)C(F)(F)F | -26.4 | -26.5 | >99 |
| CC(C)COC(O)C(=O)C(F)(F)F | CC(C)COC(=O)C(O)C(F)(F)F | -21.7 | -21.4 | >99 |
| CC(C)COC(=O)C(O)C(=N)O | CC(C)COC(=O)C(O)C(N)=O | -13.0 | -13.4 | >99 |
| CC(C)COC(=O)C(O)=C(N)O | CC(C)COC(=O)C(O)C(N)=O | -10.6 | -10.3 | >99 |
| CC(C)COC(O)=C(O)C(=N)O | CC(C)COC(=O)C(O)C(N)=O | -26.8 | -26.3 | >99 |
| CC(C)COC(O)C(=O)C(N)=O | CC(C)COC(=O)C(O)C(N)=O | -17.5 | -17.1 | >99 |
| CC(C)COC(O)C(O)=CN | CC(C)COC(=O)C(O)CN | -22.1 | -22.0 | >99 |
| CC(C)COC(O)C(O)C=N | CC(C)COC(=O)C(O)CN | -21.7 | -21.8 | >99 |
| CC(C)COC(O)=C(O)CN | CC(C)COC(=O)C(O)CN | -25.2 | -25.4 | >99 |
| CC(C)COC(O)C(=O)CN | CC(C)COC(=O)C(O)CN | -15.5 | -14.6 | >99 |
| CC(C)COC(O)=C(O)F | CC(C)COC(=O)C(O)F | -34.5 | -34.1 | >99 |
| CC(C)COC(O)C(=O)F | CC(C)COC(=O)C(O)F | -7.7 | -7.3 | >99 |
| CC(C)COC(O)C(=O)S(C)(=O)=O | CC(C)COC(=O)C(O)S(C)(=O)=O | -21.1 | -20.2 | >99 |
| CC(C)COC(O)=C(O)S(C)(=O)=O | CC(C)COC(=O)C(O)S(C)(=O)=O | -20.4 | -20.0 | >99 |
| CC(C)COC(=O)C(O)=[N+]([O-])O | CC(C)COC(=O)C(O)[N+](=O)[O-] | -6.9 | -7.6 | >99 |
| CC(C)COC(O)=C(O)[N+](=O)[O-] | CC(C)COC(=O)C(O)[N+](=O)[O-] | -14.9 | -15.7 | >99 |
| CC(C)COC(O)C(=O)[N+](=O)[O-] | CC(C)COC(=O)C(O)[N+](=O)[O-] | -19.7 | -19.4 | >99 |
| CC(=O)C(O)OCC(C)(C)C | CC(O)C(=O)OCC(C)(C)C | -13.5 | -13.0 | >99 |
| CC(O)=C(O)OCC(C)(C)C | CC(O)C(=O)OCC(C)(C)C | -26.4 | -26.2 | >99 |
| C=C(O)C(O)OCC(C)(C)C | CC(O)C(=O)OCC(C)(C)C | -26.2 | -26.5 | >99 |
| C=C(O)C(O)OCC(=N)O | CC(O)C(=O)OCC(N)=O | -37.2 | -38.0 | >99 |
| CC(O)C(=O)OCC(=N)O | CC(O)C(=O)OCC(N)=O | -11.7 | -12.1 | >99 |
| CC(=O)C(O)OCC(=N)O | CC(O)C(=O)OCC(N)=O | -23.7 | -23.9 | >99 |
| CC(O)C(=O)OC=C(N)O | CC(O)C(=O)OCC(N)=O | -24.2 | -24.4 | >99 |
| CC(=O)C(O)OCC1CC1 | CC(O)C(=O)OCC1CC1 | -13.8 | -13.1 | >99 |
| C=C(O)C(O)OCC1CC1 | CC(O)C(=O)OCC1CC1 | -26.6 | -26.7 | >99 |
| CC(O)=C(O)OCC1CC1 | CC(O)C(=O)OCC1CC1 | -26.3 | -26.1 | >99 |
| CC(O)=C(O)OCCO | CC(O)C(=O)OCCO | -24.6 | -25.2 | >99 |
| C=C(O)C(O)OCCO | CC(O)C(=O)OCCO | -25.8 | -26.7 | >99 |
| CC(=O)C(O)OCCO | CC(O)C(=O)OCCO | -12.7 | -12.2 | >99 |